## Conformers of CC(=O)c1cnc(Br)cn1 (computed, isolated molecules, atoms numbered as in the SMILES, hydrogens last, ±0.1 kcal/mol)

conformer,shape,relative energy (kcal/mol)
1,C1-C2-C4-C5 -179°,0.00
2,C1-C2-C4-C5 -1°,4.79